Distorted molecules, calculated positions (Å), displacements from the relaxed shape (Å), forces (meV/Å, ±9) and work on the way back, half of force times distance (meV). Atoms in the order of the SMILES, hydrogens last

NCC(=S)C(N)=O

13
positions, displacements, forces, work
N -2.023 0.871 1.151 -0.003 0.002 0.017 766 -485 1797 -14
C -0.632 0.885 0.759 0.011 -0.008 0.055 -2559 287 -3658 116
C -0.200 -0.289 -0.117 -0.051 -0.019 0.009 1656 493 -163 48
S -1.071 -1.571 -0.544 0.007 -0.056 0.041 -375 -96 7 -2
C 1.305 -0.160 -0.532 -0.018 -0.001 -0.036 159 -421 270 6
N 1.861 -1.185 -1.257 0.031 -0.012 -0.034 -3119 339 1066 69
O 1.931 0.805 -0.124 -0.034 -0.003 0.006 -138 -214 -339 -2
H -2.701 0.815 0.411 -0.066 0.006 0.079 270 -191 -363 24
H -2.103 0.055 1.747 0.096 0.019 0.067 -784 90 -86 40
H 0.047 1.002 1.514 0.031 0.031 -0.055 1398 48 2345 42
H -0.532 1.819 0.192 -0.084 0.019 0.064 504 -303 -323 34
H 2.786 -1.106 -1.542 -0.010 0.029 -0.054 1519 -11 -503 -6
H 1.237 -1.960 -1.490 -0.004 -0.024 0.011 705 463 -49 7

Sum of the work: 363 meV. Energy above the relaxed shape: 366 meV

FC(F)(F)O[C@@H](Cl)CCc1ccccc1

25
positions, displacements, forces, work
F -1.104 -0.317 -3.150 0.000 0.000 0.000 83 -1088 -1060 0
C -1.212 -1.707 -3.096 0.017 -0.073 -0.139 -1382 6254 12370 1100
F -1.089 -2.241 -4.118 0.000 0.000 0.000 929 -4059 -7773 0
F -2.464 -1.842 -2.507 0.000 0.000 0.000 692 -494 -1347 0
O -0.279 -2.110 -2.127 0.000 0.000 0.000 134 -715 -1604 0
C -0.303 -1.610 -0.803 0.000 0.000 0.000 -448 210 -565 0
Cl -1.228 -2.729 0.242 0.000 0.000 0.000 -7 -22 31 0
C 1.129 -1.498 -0.338 0.000 0.000 0.000 16 -78 -31 0
C 1.268 -0.912 1.067 0.000 0.000 0.000 -13 -6 -25 0
C 0.657 0.460 1.178 0.000 0.000 0.000 -18 -13 29 0
C 1.272 1.558 0.576 0.000 0.000 0.000 22 27 -15 0
C 0.696 2.821 0.642 0.000 0.000 0.000 -16 7 11 0
C -0.509 3.003 1.313 0.000 0.000 0.000 3 -11 -13 0
C -1.132 1.916 1.915 0.000 0.000 0.000 1 28 -6 0
C -0.550 0.654 1.847 0.000 0.000 0.000 -15 -28 12 0
H -0.825 -0.657 -0.760 0.000 0.000 0.000 -11 -37 -15 0
H 1.637 -0.857 -1.060 0.000 0.000 0.000 -2 9 -9 0
H 1.583 -2.488 -0.392 0.000 0.000 0.000 6 13 6 0
H 2.331 -0.864 1.306 0.000 0.000 0.000 14 3 0 0
H 0.806 -1.583 1.789 0.000 0.000 0.000 -7 1 3 0
H 2.212 1.425 0.054 0.000 0.000 0.000 2 -4 6 0
H 1.187 3.662 0.173 0.000 0.000 0.000 5 -2 0 0
H -0.958 3.985 1.365 0.000 0.000 0.000 -6 5 2 0
H -2.070 2.049 2.436 0.000 0.000 0.000 10 -3 0 0
H -1.040 -0.191 2.314 0.000 0.000 0.000 8 2 -9 0

Sum of the work: 1100 meV. Energy above the relaxed shape: 977 meV